Bond strengths (computed, isolated molecules, 298.15 K, from a machine-learned potential, ±0.5 kcal/mol):

C=C=CCO:

bond	radicals formed	bond dissociation enthalpy (kcal/mol)
C-C	[CH]=C=C + [CH2]O	76.4
C-O	[CH2]C=C=C + [OH]	81.3
C-H	C=C=C[CH]O + [H]	84.3
C-H	C=C=[C]CO + [H]	90.3
C-H	[CH]=C=CCO + [H]	90.4
O-H	C=C=CC[O] + [H]	105.7

CCC(=O)CC:

bond	radicals formed	bond dissociation enthalpy (kcal/mol)
C-C	[CH2]C + CC[C]=O	83.6
C-C	[CH3] + [CH2]C(=O)CC	84.5
C-H	C[CH]C(=O)CC + [H]	91.4
C-H	[CH2]CC(=O)CC + [H]	101.6

O=C1CC(F)CN1:

bond	radicals formed	bond dissociation enthalpy (kcal/mol)
C-H	O=C1CC(F)[CH]N1 + [H]	92.2
C-H	O=C1[CH]C(F)CN1 + [H]	98.2
C-H	O=C1C[C](F)CN1 + [H]	99.9
N-H	O=C1CC(F)C[N]1 + [H]	108.5
C-F	O=C1C[CH]CN1 + [F]	112.1

CC1CC(c2ccccc2)OC1=O:

bond	radicals formed	bond dissociation enthalpy (kcal/mol)
C-H	CC1C[C](c2ccccc2)OC1=O + [H]	84.7
C-C	[CH3] + O=C1[CH]CC(c2ccccc2)O1	85.8
C-H	C[C]1CC(c2ccccc2)OC1=O + [H]	91.2
C-H	CC1[CH]C(c2ccccc2)OC1=O + [H]	100.1
C-C	CC1C[CH]OC1=O + [c]1ccccc1	101.5
C-H	[CH2]C1CC(c2ccccc2)OC1=O + [H]	102.4
C-H	CC1CC(c2[c]cccc2)OC1=O + [H]	112.4
C-H	CC1CC(c2c[c]ccc2)OC1=O + [H]	112.8
C-H	CC1CC(c2cc[c]cc2)OC1=O + [H]	113.0

O=C(CO)C(O)C1CCC1:

bond	radicals formed	bond dissociation enthalpy (kcal/mol)
C-C	O=C([CH]O)CO + [CH]1CCC1	73.7
C-H	O=C(CO)[C](O)C1CCC1 + [H]	77.7
C-H	O=C([CH]O)C(O)C1CCC1 + [H]	80.6
C-C	O=[C]CO + O[CH]C1CCC1	83.3
C-C	O=[C]C(O)C1CCC1 + [CH2]O	84.2
C-O	O=C([CH]C1CCC1)CO + [OH]	87.3
C-O	[CH2]C(=O)C(O)C1CCC1 + [OH]	88.8
C-H	O=C(CO)C(O)[C]1CCC1 + [H]	99.7
C-H	O=C(CO)C(O)C1C[CH]C1 + [H]	100.3
C-H	O=C(CO)C(O)C1[CH]CC1 + [H]	100.7
O-H	[O]C(C(=O)CO)C1CCC1 + [H]	107.3
O-H	[O]CC(=O)C(O)C1CCC1 + [H]	107.9

C=CCOC=Cc1ccco1:

bond	radicals formed	bond dissociation enthalpy (kcal/mol)
C-O	[CH2]C=C + [O]C=Cc1ccco1	38.3
C-H	C=C[CH]OC=Cc1ccco1 + [H]	82.2
C-C	[CH]=C + [CH2]OC=Cc1ccco1	98.1
C-O	C=CC[O] + [CH]=Cc1ccco1	102.1
C-H	C=CCOC=[C]c1ccco1 + [H]	103.6
C-H	C=[C]COC=Cc1ccco1 + [H]	109.8
C-H	C=CCO[C]=Cc1ccco1 + [H]	110.1
C-H	[CH]=CCOC=Cc1ccco1 + [H]	111.5
C-H	C=CCOC=Cc1c[c]co1 + [H]	119.8
C-H	C=CCOC=Cc1cc[c]o1 + [H]	119.9
C-H	C=CCOC=Cc1[c]cco1 + [H]	120.0
C-C	[CH]=COCC=C + [c]1ccco1	127.1

CP(C)CCc1ccc([N+](=O)[O-])cc1:

bond	radicals formed	bond dissociation enthalpy (kcal/mol)
C-C	[CH2]P(C)C + [CH2]c1ccc([N+](=O)[O-])cc1	72.0
C-P	C[P]C + [CH2]Cc1ccc([N+](=O)[O-])cc1	73.5
C-N	CP(C)CCc1cc[c]cc1 + O=[N+][O-]	74.2
C-P	[CH3] + C[P]CCc1ccc([N+](=O)[O-])cc1	74.8
C-H	CP(C)C[CH]c1ccc([N+](=O)[O-])cc1 + [H]	85.6
C-H	CP(C)[CH]Cc1ccc([N+](=O)[O-])cc1 + [H]	95.9
C-H	[CH2]P(C)CCc1ccc([N+](=O)[O-])cc1 + [H]	97.3
C-C	[CH2]CP(C)C + O=[N+]([O-])c1cc[c]cc1	102.8
C-H	CP(C)CCc1[c]cc([N+](=O)[O-])cc1 + [H]	113.2
C-H	CP(C)CCc1c[c]c([N+](=O)[O-])cc1 + [H]	115.3

CC(=O)OC1CCCC1Cc1ccccc1:

bond	radicals formed	bond dissociation enthalpy (kcal/mol)
C-C	CC(=O)OC1[CH]CCC1 + [CH2]c1ccccc1	76.4
C-H	CC(=O)OC1CCCC1[CH]c1ccccc1 + [H]	87.6
C-O	CC([O])=O + [CH]1CCCC1Cc1ccccc1	89.3
C-C	[CH3] + O=[C]OC1CCCC1Cc1ccccc1	93.5
C-H	CC(=O)OC1CCC[C]1Cc1ccccc1 + [H]	94.9
C-H	CC(=O)OC1CC[CH]C1Cc1ccccc1 + [H]	96.5
C-H	CC(=O)OC1C[CH]CC1Cc1ccccc1 + [H]	96.7
C-H	CC(=O)OC1[CH]CCC1Cc1ccccc1 + [H]	96.9
C-H	CC(=O)O[C]1CCCC1Cc1ccccc1 + [H]	98.0
C-H	[CH2]C(=O)OC1CCCC1Cc1ccccc1 + [H]	98.9
C-O	C[C]=O + [O]C1CCCC1Cc1ccccc1	100.0
C-C	[CH2]C1CCCC1OC(C)=O + [c]1ccccc1	103.5
C-H	CC(=O)OC1CCCC1Cc1c[c]ccc1 + [H]	112.1
C-H	CC(=O)OC1CCCC1Cc1[c]cccc1 + [H]	112.6
C-H	CC(=O)OC1CCCC1Cc1cc[c]cc1 + [H]	112.8